Bond strengths, calculated (isolated molecules, 298.15 K, ±0.02 eV):

**Fc1ccc(C2CCCCC2)cc1 ((4-fluorophenyl)cyclohexane)**

bond	radicals formed	bond dissociation enthalpy (eV)
C-F	[F] (fluorine atom) + [c]1ccc(C2CCCCC2)cc1	5.492
C-C	Fc1cc[c]cc1 + [CH]1CCCCC1	4.461
C-H	Fc1[c]cc(C2CCCCC2)cc1 + [H] (hydrogen atom)	4.980
C-H	Fc1c[c]c(C2CCCCC2)cc1 + [H] (hydrogen atom)	4.866
C-H	Fc1ccc([C]2CCCCC2)cc1 + [H] (hydrogen atom)	3.975
C-H	Fc1ccc(C2[CH]CCCC2)cc1 + [H] (hydrogen atom)	4.290
C-H	Fc1ccc(C2C[CH]CCC2)cc1 + [H] (hydrogen atom)	4.292
C-H	Fc1ccc(C2CC[CH]CC2)cc1 + [H] (hydrogen atom)	4.298

**CSc1cnccc1N**

bond	radicals formed	bond dissociation enthalpy (eV)
C-S	[CH3] (methyl radical) + Nc1ccncc1[S]	2.764
C-S	C[S] + Nc1[c]cncc1	3.881
C-N	CSc1[c]ccnc1 + [NH2] (amino radical)	4.692
C-H	[CH2]Sc1cnccc1N + [H] (hydrogen atom)	4.128
C-H	CSc1[c]nccc1N + [H] (hydrogen atom)	4.677
C-H	CSc1cn[c]cc1N + [H] (hydrogen atom)	4.659
C-H	CSc1cnc[c]c1N + [H] (hydrogen atom)	4.910
N-H	CSc1cnccc1[NH] + [H] (hydrogen atom)	4.167

**CC(=S)S(C)(=O)=O**

bond	radicals formed	bond dissociation enthalpy (eV)
C-C	[CH3] (methyl radical) + CS(=O)(=O)[C]=S	3.808
C-S	C[C]=S + C[S](=O)=O	2.654
C-S	CC(=S)[S](=O)=O + [CH3] (methyl radical)	3.178
C-H	[CH2]C(=S)S(C)(=O)=O + [H] (hydrogen atom)	3.634
C-H	[CH2]S(=O)(=O)C(C)=S + [H] (hydrogen atom)	4.499

**CN(C=Cc1ccc(C#N)cc1)CBr**

bond	radicals formed	bond dissociation enthalpy (eV)
C-N	[CH3] (methyl radical) + N#Cc1ccc(C=C[N]CBr)cc1	2.941
C-N	C[N]CBr + [CH]=Cc1ccc(C#N)cc1	4.377
C-C	[CH]=CN(C)CBr + N#Cc1cc[c]cc1	5.156
C-C	CN(C=Cc1cc[c]cc1)CBr + [C]#N	5.847
C-N	C[N]C=Cc1ccc(C#N)cc1 + [CH2]Br	3.002
C-Br	[CH2]N(C)C=Cc1ccc(C#N)cc1 + [Br] (bromine atom)	2.793
C-H	[CH2]N(C=Cc1ccc(C#N)cc1)CBr + [H] (hydrogen atom)	4.102
C-H	CN([C]=Cc1ccc(C#N)cc1)CBr + [H] (hydrogen atom)	4.659
C-H	CN(C=[C]c1ccc(C#N)cc1)CBr + [H] (hydrogen atom)	4.551
C-H	CN(C=Cc1[c]cc(C#N)cc1)CBr + [H] (hydrogen atom)	4.864
C-H	CN(C=Cc1c[c]c(C#N)cc1)CBr + [H] (hydrogen atom)	4.953
C-H	CN([CH]Br)C=Cc1ccc(C#N)cc1 + [H] (hydrogen atom)	4.151

**CCc1c[nH]c2cc([N+](=O)[O-])ccc12**

bond	radicals formed	bond dissociation enthalpy (eV)
C-C	[CH3] (methyl radical) + [CH2]c1c[nH]c2cc([N+](=O)[O-])ccc12	3.369
C-C	[CH2]C (ethyl radical) + O=[N+]([O-])c1ccc2[c]c[nH]c2c1	4.772
C-H	[CH2]Cc1c[nH]c2cc([N+](=O)[O-])ccc12 + [H] (hydrogen atom)	4.404
C-H	C[CH]c1c[nH]c2cc([N+](=O)[O-])ccc12 + [H] (hydrogen atom)	3.791
C-H	CCc1[c][nH]c2cc([N+](=O)[O-])ccc12 + [H] (hydrogen atom)	5.171
N-H	CCC1=C[N]c2cc([N+](=O)[O-])ccc21 + [H] (hydrogen atom)	4.000
C-H	CCc1c[nH]c2[c]c([N+](=O)[O-])ccc12 + [H] (hydrogen atom)	5.038
C-H	CCc1c[nH]c2cc([N+](=O)[O-])[c]cc12 + [H] (hydrogen atom)	5.014
C-H	CCc1c[nH]c2cc([N+](=O)[O-])c[c]c12 + [H] (hydrogen atom)	4.925
C-N	CCc1c[nH]c2c[c]ccc12 + O=[N+][O-]	3.282

**NC(=O)C1CCCC1 (carbamoylcyclopentane)**

bond	radicals formed	bond dissociation enthalpy (eV)
C-N	[NH2] (amino radical) + O=[C]C1CCCC1	4.259
C-C	N[C]=O + [CH]1CCCC1	3.639
N-H	[NH]C(=O)C1CCCC1 + [H] (hydrogen atom)	4.847
C-H	NC(=O)[C]1CCCC1 + [H] (hydrogen atom)	3.873
C-H	NC(=O)C1[CH]CCC1 + [H] (hydrogen atom)	4.190
C-H	NC(=O)C1C[CH]CC1 + [H] (hydrogen atom)	4.210